Calculated geometry and vibrations (isolated molecules, Å, at the energy minimum)

**CC[C@@H](Nc1ccc(C#N)cc1)C(=O)O, C11H12N2O2**

Frequencies (harmonic, cm-1): 32, 68, 71, 86, 92, 111, 162, 192, 216, 238, 271, 316, 345, 416, 463, 467, 486, 508, 547, 551, 577, 612, 640, 661, 730, 737, 757, 790, 827, 839, 863, 882, 941, 962, 978, 1024, 1029, 1100, 1128, 1139, 1163, 1197, 1213, 1232, 1270, 1304, 1312, 1334, 1335, 1364, 1380, 1414, 1423, 1454, 1491, 1509, 1512, 1527, 1565, 1618, 1664, 1814, 2274, 3012, 3042, 3060, 3101, 3120, 3132, 3182, 3199, 3208, 3214, 3586, 3768
Zero-point energy: 567.3 kJ/mol
Entropy at 298.15 K (vibrations below 60 cm^-1 counted as 60): 500.6 J/(mol K)
Rotational constants (GHz): 1.648, 0.252, 0.242

27
CC[C@@H](Nc1ccc(C#N)cc1)C(=O)O C11H12N2O2
C -0.2825 3.0617 -0.9237
C -0.8669 1.7189 -1.3335
C -1.2972 0.8664 -0.1294
N -0.1917 0.4861 0.7131
C 0.5081 -0.6832 0.5221
C 0.4420 -1.4136 -0.6721
C 1.1810 -2.5771 -0.8249
C 2.0035 -3.0370 0.2013
C 2.7609 -4.2395 0.0380
N 3.3727 -5.2152 -0.0938
C 2.0766 -2.3097 1.3952
C 1.3423 -1.1530 1.5512
C -2.2845 1.6291 0.7274
O -2.1210 1.9109 1.8859
O -3.3800 1.9717 0.0332
H 0.5545 2.9251 -0.2409
H -1.0277 3.6847 -0.4275
H 0.0751 3.6059 -1.7953
H -1.7294 1.8564 -1.9854
H -0.1238 1.1473 -1.8900
H -1.8276 -0.0201 -0.4949
H -0.2852 0.7981 1.6672
H -0.1785 -1.0778 -1.4891
H 1.1210 -3.1335 -1.7491
H 2.7093 -2.6620 2.1969
H 1.4020 -0.5969 2.4773
H -3.9531 2.4563 0.6410

**CC[C@@H](Nc1ccc(N)cc1)C(=O)O, C10H14N2O2**

Frequencies (harmonic, cm-1): 28, 47, 69, 93, 113, 143, 178, 230, 239, 273, 316, 327, 378, 381, 400, 415, 508, 548, 562, 627, 652, 664, 700, 732, 739, 782, 806, 815, 820, 842, 868, 888, 935, 951, 956, 1024, 1032, 1086, 1099, 1138, 1150, 1174, 1204, 1235, 1265, 1289, 1304, 1311, 1332, 1358, 1372, 1385, 1408, 1425, 1447, 1494, 1508, 1509, 1523, 1562, 1647, 1660, 1682, 1840, 3030, 3038, 3043, 3096, 3116, 3125, 3164, 3176, 3184, 3196, 3560, 3570, 3581, 3659
Zero-point energy: 616.2 kJ/mol
Entropy at 298.15 K (vibrations below 60 cm^-1 counted as 60): 488.5 J/(mol K)
Rotational constants (GHz): 1.256, 0.370, 0.319

28
CC[C@@H](Nc1ccc(N)cc1)C(=O)O C10H14N2O2
C 2.1304 -2.7739 0.3674
C 2.2344 -1.9506 -0.9088
C 1.0519 -1.0023 -1.1003
N 1.0857 0.0694 -0.1149
C -0.1464 0.6065 0.3333
C -0.2374 1.1454 1.6160
C -1.4146 1.7236 2.0639
C -2.5392 1.7829 1.2394
N -3.7493 2.3057 1.7164
C -2.4460 1.2440 -0.0409
C -1.2658 0.6637 -0.4933
C 1.1118 -0.4323 -2.5183
O 0.8327 -1.0819 -3.4883
O 1.5348 0.8335 -2.5916
H 2.0955 -2.1521 1.2628
H 1.2289 -3.3857 0.3562
H 2.9881 -3.4365 0.4667
H 3.1585 -1.3664 -0.9172
H 2.2662 -2.6107 -1.7743
H 0.1229 -1.5760 -1.0340
H 1.6835 -0.1581 0.6645
H 0.6232 1.1119 2.2727
H -1.4642 2.1245 3.0679
H -3.6326 3.0063 2.4300
H -4.3564 2.6444 0.9880
H -3.3055 1.2735 -0.6979
H -1.2329 0.2693 -1.4994
H 1.6419 1.1219 -1.6660

**CCN[C@@H](B(O)O)C(=O)O, C4H10BNO4**

Frequencies (harmonic, cm-1): 58, 74, 85, 118, 144, 187, 250, 299, 332, 341, 400, 452, 535, 596, 611, 631, 731, 759, 800, 832, 872, 917, 925, 966, 1029, 1073, 1105, 1145, 1159, 1175, 1215, 1260, 1306, 1317, 1376, 1403, 1429, 1450, 1464, 1493, 1506, 1514, 1532, 1807, 2987, 2990, 3043, 3061, 3119, 3133, 3418, 3535, 3692, 3853
Zero-point energy: 427.7 kJ/mol
Entropy at 298.15 K (vibrations below 60 cm^-1 counted as 60): 429.6 J/(mol K)
Rotational constants (GHz): 1.667, 0.958, 0.666

20
CCN[C@@H](B(O)O)C(=O)O C4H10BNO4
C 1.4219 -1.2897 2.1879
C 1.0614 -0.0945 1.3304
N 0.0688 -0.4662 0.3221
C -0.3089 0.6218 -0.5701
B -0.4041 0.2175 -2.1099
O 0.2480 -0.9142 -2.4905
O -1.0763 0.9736 -3.0009
C -1.6291 1.2415 -0.1445
O -2.1031 2.2051 -0.7004
O -2.2314 0.6108 0.8545
H 1.8434 -2.0888 1.5776
H 0.5422 -1.6791 2.6970
H 2.1622 -1.0145 2.9363
H 0.6307 0.6967 1.9471
H 1.9621 0.3198 0.8618
H 0.4057 -1.2519 -0.2189
H 0.4198 1.4438 -0.5404
H 0.1549 -1.0856 -3.4304
H -1.5351 1.7008 -2.5545
H -1.6332 -0.1468 1.0458

**CCN[C@@H](C(=O)O)[S@](C)=O, C5H11NO3S**

Frequencies (harmonic, cm-1): 42, 79, 100, 115, 161, 196, 211, 245, 276, 301, 336, 371, 404, 448, 514, 586, 684, 707, 763, 801, 831, 887, 908, 938, 959, 993, 1049, 1059, 1116, 1169, 1214, 1237, 1264, 1320, 1334, 1358, 1388, 1421, 1462, 1474, 1489, 1497, 1500, 1511, 1520, 1820, 3014, 3039, 3050, 3051, 3093, 3118, 3122, 3158, 3168, 3235, 3510
Zero-point energy: 446.3 kJ/mol
Entropy at 298.15 K (vibrations below 60 cm^-1 counted as 60): 441.5 J/(mol K)
Rotational constants (GHz): 1.504, 0.884, 0.706

21
CCN[C@@H](C(=O)O)[S@](C)=O C5H11NO3S
C -0.6108 2.4552 -1.3963
C 0.3471 2.0356 -0.2907
N 0.6841 0.6137 -0.2895
C -0.3769 -0.2662 0.0757
C -0.4556 -1.4899 -0.8382
O 0.1496 -1.5271 -1.8768
O -1.2320 -2.4788 -0.4199
S -0.1627 -0.7727 1.8343
C 1.3177 -1.7586 1.6217
O -1.2937 -1.7277 2.0979
H -0.8140 3.5241 -1.3424
H -1.5646 1.9326 -1.3245
H -0.1828 2.2379 -2.3744
H -0.0670 2.2794 0.6890
H 1.2807 2.5898 -0.3782
H 1.0469 0.3107 -1.1865
H -1.3696 0.1991 0.0912
H -1.4896 -2.3304 0.5260
H 1.0888 -2.6241 1.0025
H 2.0761 -1.1266 1.1657
H 1.6283 -2.0758 2.6132

**CCN[C@@H](CC(=O)O)C(=O)O, C6H11NO4**

Frequencies (harmonic, cm-1): 39, 49, 73, 83, 102, 166, 212, 258, 273, 333, 394, 432, 488, 524, 548, 595, 646, 688, 772, 779, 814, 839, 869, 912, 935, 984, 1060, 1084, 1128, 1160, 1178, 1198, 1231, 1254, 1303, 1321, 1334, 1355, 1397, 1424, 1430, 1441, 1460, 1501, 1504, 1512, 1520, 1804, 1840, 2982, 3045, 3059, 3066, 3089, 3121, 3130, 3132, 3515, 3528, 3766
Zero-point energy: 476.6 kJ/mol
Entropy at 298.15 K (vibrations below 60 cm^-1 counted as 60): 450.6 J/(mol K)
Rotational constants (GHz): 1.394, 0.818, 0.620

22
CCN[C@@H](CC(=O)O)C(=O)O C6H11NO4
C -0.6912 -0.4736 -2.7463
C 0.5003 -0.4144 -1.8081
N 0.3014 0.5563 -0.7316
C -0.5800 0.1152 0.3424
C 0.0250 -0.8367 1.3677
C 1.1558 -0.2034 2.1284
O 1.7333 0.8049 1.8029
O 1.4847 -0.9079 3.2202
C -1.1861 1.3332 1.0470
O -1.6597 1.2783 2.1493
O -1.1843 2.4386 0.3048
H -0.5026 -1.1815 -3.5520
H -0.8805 0.5066 -3.1800
H -1.5962 -0.7970 -2.2334
H 1.3813 -0.0960 -2.3633
H 0.7169 -1.4168 -1.4180
H 1.1890 0.8165 -0.3188
H -1.4319 -0.3912 -0.1172
H 0.4127 -1.7325 0.8785
H -0.7312 -1.1583 2.0801
H 2.2167 -0.4396 3.6420
H -0.6733 2.1997 -0.4944